Computed enthalpies of isomers of C6H11NO3Si (gas phase, 298.15 K, ±0.5 kcal/mol):

isomer: relative enthalpy (kcal/mol)
CC(=O)N/C(O)=C\C(=O)C[SiH3]: 0.0
CC(=O)NCC(=O)C(=O)C[SiH3]: 13.5
CC(=O)NCC(=O)/C=C(\O)[SiH3]: 14.4